# Calculated conformers of COc1ccc(CO)nc1 (isolated molecules, atoms numbered as in the SMILES, hydrogens last, ±0.004 eV)

{"conformer": "1", "shape": "C1-O2-C3-C4 -180°; C5-C6-C7-O8 179°; C6-C7-O8-H18 1°; hydrogen bond O8-H···N9 1.98 Å", "delta_e_ev": 0.000}
{"conformer": "2", "shape": "C1-O2-C3-C4 0°; C5-C6-C7-O8 -179°; C6-C7-O8-H18 -1°; hydrogen bond O8-H···N9 1.98 Å", "delta_e_ev": 0.018}
{"conformer": "3", "shape": "C1-O2-C3-C4 0°; C5-C6-C7-O8 -1°; C6-C7-O8-H18 179°", "delta_e_ev": 0.096}
{"conformer": "4", "shape": "C1-O2-C3-C4 -180°; C5-C6-C7-O8 -1°; C6-C7-O8-H18 180°", "delta_e_ev": 0.101}